Calculated geometry and vibrations (gas phase, Å, at the energy minimum):

CP(C)[C@]1(/C=N/O)c2cnsc2[C@H]1C=O, C9H11N2O2PS:

Frequencies (harmonic, cm-1): 46, 51, 53, 68, 84, 105, 121, 172, 186, 205, 230, 234, 257, 284, 302, 334, 364, 384, 409, 416, 442, 513, 533, 626, 650, 689, 692, 729, 750, 790, 830, 855, 883, 893, 899, 927, 955, 969, 971, 1005, 1037, 1105, 1169, 1177, 1222, 1245, 1278, 1281, 1319, 1333, 1339, 1414, 1437, 1451, 1463, 1465, 1475, 1478, 1536, 1682, 1773, 2946, 3028, 3032, 3108, 3116, 3116, 3120, 3131, 3135, 3221, 3838
Zero-point energy: 119.2 kcal/mol
Entropy at 298.15 K (vibrations below 60 cm^-1 counted as 60): 540.5 J/(mol K)
Rotational constants (GHz): 0.525, 0.421, 0.376

26
CP(C)[C@]1(/C=N/O)c2cnsc2[C@H]1C=O C9H11N2O2PS
H 0.298 1.731 -1.956
C -0.214 2.476 0.775
O 0.033 -0.992 3.661
C 2.367 -0.041 -0.476
C 0.994 -0.365 -0.403
N 0.415 -0.680 2.353
O -2.198 -3.283 -0.542
C -1.169 -2.698 -0.314
C -0.787 1.743 -1.853
H -1.593 -1.072 -1.631
N 2.997 -0.658 -1.464
H 0.875 -1.028 4.122
H -1.225 1.049 -2.569
H -0.518 3.504 0.579
H -1.156 2.740 -2.092
H -0.297 2.295 1.845
H -0.408 -3.114 0.369
C -0.603 -0.622 1.588
C -0.413 -0.248 0.159
H -1.606 -0.798 1.972
C 0.627 -1.251 -1.370
P -1.336 1.353 -0.146
C -0.821 -1.365 -0.922
H 0.826 2.350 0.468
S 1.976 -1.643 -2.320
H 2.933 0.618 0.165

CP(C)[C@]1(/C=N/O)c2cnsc2[C@@H]1C=O, C9H11N2O2PS:

Frequencies (harmonic, cm-1): 44, 61, 70, 73, 91, 104, 122, 179, 190, 200, 209, 239, 252, 266, 297, 325, 365, 389, 405, 409, 443, 516, 546, 618, 657, 669, 691, 732, 749, 822, 834, 858, 863, 892, 899, 924, 952, 965, 973, 1004, 1034, 1100, 1130, 1196, 1220, 1245, 1278, 1293, 1319, 1333, 1346, 1412, 1436, 1452, 1467, 1468, 1480, 1482, 1538, 1680, 1761, 2971, 3030, 3032, 3089, 3119, 3122, 3126, 3127, 3128, 3221, 3842
Zero-point energy: 119.2 kcal/mol
Entropy at 298.15 K (vibrations below 60 cm^-1 counted as 60): 539.1 J/(mol K)
Rotational constants (GHz): 0.582, 0.419, 0.336

26
CP(C)[C@]1(/C=N/O)c2cnsc2[C@@H]1C=O C9H11N2O2PS
H -0.935 3.138 -0.918
H 0.771 -0.025 3.307
H -0.724 1.618 -1.814
H 1.838 1.720 -1.321
C 1.771 1.975 -0.264
C 0.696 -1.181 1.396
C 0.109 -0.330 0.165
C 1.392 -0.380 2.469
C -2.633 -1.099 0.411
C -1.241 -0.914 0.561
H 1.362 -1.975 1.057
N -3.157 -1.885 1.338
H -3.283 -0.694 -0.350
H 2.579 1.490 0.284
O 0.532 -1.418 -3.248
C 0.645 -0.743 -1.157
N -0.163 -1.116 -2.069
H -2.002 1.775 -0.588
H -0.169 -1.719 -3.831
O 2.573 -0.129 2.411
C -0.981 2.051 -0.847
C -0.744 -1.598 1.627
S -2.005 -2.429 2.399
P 0.158 1.514 0.484
H 1.894 3.053 -0.157
H 1.715 -0.698 -1.343

CC(C)(C)c1cnsn1, C6H10N2S:

Frequencies (harmonic, cm-1): 29, 137, 197, 227, 279, 286, 309, 334, 338, 418, 467, 535, 565, 714, 726, 807, 833, 859, 896, 951, 960, 967, 980, 1049, 1054, 1172, 1248, 1254, 1273, 1361, 1382, 1401, 1408, 1433, 1485, 1490, 1491, 1507, 1511, 1514, 1541, 3030, 3033, 3042, 3108, 3111, 3114, 3116, 3120, 3130, 3216
Zero-point energy: 97.8 kcal/mol
Entropy at 298.15 K (vibrations below 60 cm^-1 counted as 60): 389.9 J/(mol K)
Rotational constants (GHz): 2.906, 0.971, 0.865

19
CC(C)(C)c1cnsn1 C6H10N2S
H -0.053 -2.020 0.948
H 0.070 -0.396 -2.422
N -1.672 1.901 2.106
C 1.776 -0.384 -0.292
H 2.148 -0.766 0.657
H 0.208 1.264 -1.831
H 2.068 -1.073 -1.085
C -0.375 -1.621 -0.014
C -0.227 0.286 -1.625
C 0.258 -0.251 -0.274
C -0.179 0.702 0.813
H 2.252 0.578 -0.474
N 0.683 1.318 1.605
S -0.171 2.249 2.633
H -2.407 0.672 0.602
C -1.531 1.046 1.111
H -1.312 0.383 -1.650
H -0.073 -2.321 -0.794
H -1.463 -1.566 -0.013

Cc1cc(C(=O)O[C@H]2CCNC2)cc2n[nH]cc12, C13H15N3O2:

Frequencies (harmonic, cm-1): 24, 33, 54, 88, 99, 115, 137, 178, 214, 233, 241, 248, 272, 332, 364, 415, 443, 517, 526, 542, 585, 618, 626, 675, 688, 746, 751, 762, 789, 796, 798, 838, 859, 894, 912, 914, 924, 942, 951, 956, 980, 1003, 1006, 1052, 1066, 1074, 1100, 1106, 1115, 1129, 1212, 1215, 1244, 1247, 1257, 1271, 1292, 1319, 1326, 1329, 1367, 1379, 1398, 1403, 1420, 1424, 1467, 1475, 1487, 1491, 1495, 1506, 1514, 1518, 1539, 1622, 1673, 1765, 3032, 3042, 3054, 3075, 3092, 3113, 3122, 3132, 3134, 3140, 3198, 3228, 3272, 3513, 3663
Zero-point energy: 170.4 kcal/mol
Entropy at 298.15 K (vibrations below 60 cm^-1 counted as 60): 525.3 J/(mol K)
Rotational constants (GHz): 0.908, 0.212, 0.181

33
Cc1cc(C(=O)O[C@H]2CCNC2)cc2n[nH]cc12 C13H15N3O2
N -3.745 1.058 1.294
O -0.825 0.575 1.357
H 3.959 -2.956 -1.910
H 3.279 1.606 -4.305
H -3.304 1.120 0.384
C 1.331 -1.754 -0.451
C 2.877 -3.090 -1.920
C -3.079 -0.005 2.041
C 0.849 0.627 -0.778
H -3.423 3.140 1.386
H 2.593 -3.386 -2.931
H 3.800 -0.836 -4.005
C 3.136 -0.278 -3.370
C -0.233 -0.603 1.099
H -2.973 -0.912 1.453
C -2.071 2.045 2.758
C -1.739 0.582 2.477
H -1.276 0.054 3.306
H -2.149 2.216 3.830
H 0.351 1.540 -0.494
C 2.180 -1.826 -1.520
C -3.431 2.278 2.049
H -3.668 -0.238 2.932
N 2.893 1.033 -3.575
N 2.047 1.600 -2.708
H -1.280 2.686 2.373
C 2.380 -0.625 -2.256
H 2.625 -3.902 -1.243
C 0.670 -0.540 -0.081
H 1.135 -2.629 0.154
O -0.418 -1.600 1.756
H -4.215 2.436 2.790
C 1.723 0.584 -1.888

C[S@](=O)[C@H]1CC[C@H](Cl)C1, C6H11ClOS:

Frequencies (harmonic, cm-1): 42, 76, 134, 174, 204, 234, 274, 328, 346, 400, 477, 551, 629, 691, 703, 788, 831, 907, 927, 947, 950, 963, 980, 1020, 1077, 1094, 1105, 1169, 1190, 1217, 1272, 1286, 1300, 1308, 1331, 1341, 1349, 1369, 1455, 1474, 1476, 1482, 1499, 3037, 3046, 3057, 3071, 3080, 3122, 3132, 3135, 3137, 3151, 3160
Zero-point energy: 103.6 kcal/mol
Entropy at 298.15 K (vibrations below 60 cm^-1 counted as 60): 410.3 J/(mol K)
Rotational constants (GHz): 2.637, 0.642, 0.625

20
C[S@](=O)[C@H]1CC[C@H](Cl)C1 C6H11ClOS
C -1.704 0.834 -0.361
H -0.562 1.064 1.481
H 0.263 1.661 0.034
C 2.750 0.365 0.792
C -0.385 0.878 0.424
H 3.772 0.517 0.456
S 1.883 -0.450 -0.552
C -0.704 -1.298 -0.681
Cl -2.733 -1.203 1.126
O 1.778 0.540 -1.655
H 2.279 1.323 0.999
H 0.390 -1.037 1.183
H -1.537 1.191 -1.379
C -2.052 -0.642 -0.445
C 0.251 -0.517 0.235
H -0.701 -2.369 -0.493
H -2.799 -0.885 -1.194
H -0.432 -1.122 -1.726
H -2.495 1.428 0.088
H 2.738 -0.279 1.670

C[S@](=O)[C@H]1CC[C@@H](Cl)C1, C6H11ClOS:

Frequencies (harmonic, cm-1): 40, 80, 130, 201, 213, 252, 272, 287, 353, 390, 411, 477, 645, 667, 705, 800, 866, 924, 929, 949, 950, 967, 978, 1028, 1078, 1112, 1121, 1150, 1210, 1220, 1258, 1293, 1296, 1312, 1332, 1346, 1354, 1361, 1455, 1475, 1490, 1501, 1512, 3033, 3044, 3057, 3062, 3080, 3090, 3114, 3124, 3132, 3150, 3160
Zero-point energy: 103.6 kcal/mol
Entropy at 298.15 K (vibrations below 60 cm^-1 counted as 60): 411.5 J/(mol K)
Rotational constants (GHz): 2.554, 0.615, 0.541

20
C[S@](=O)[C@H]1CC[C@@H](Cl)C1 C6H11ClOS
H 1.667 -3.354 0.229
H 1.085 -2.177 1.433
S 0.503 -1.606 -0.827
C -0.211 0.249 1.086
C -1.533 1.265 -0.637
H 1.622 0.355 -0.159
C -1.179 1.402 0.833
C -0.164 1.006 -1.262
H -0.698 2.360 1.021
C 1.551 -2.298 0.458
H -0.801 -0.650 1.284
H 2.518 -1.798 0.415
Cl -2.596 1.350 1.915
H 0.385 1.942 -1.367
C 0.563 0.108 -0.239
H -0.208 0.546 -2.248
H -2.040 2.141 -1.035
O 1.289 -1.663 -2.081
H -2.187 0.400 -0.764
H 0.434 0.420 1.944